Calculated positions (Å), molecules relaxed and distorted. Atoms in the order of the SMILES, hydrogens last

**CCCC(=S)OCCc1ccccc1**

Relaxed:
atom  x (Å)  y (Å)  z (Å)
C1    2.10   -0.61  -0.93
C2    2.10   -1.25  0.45
C3    2.53   -0.29  1.55
C4    1.67   0.95   1.61
S5    2.24   2.48   1.62
O6    0.39   0.60   1.65
C7    -0.61  1.63   1.61
C8    -1.92  0.95   1.27
C9    -1.86  0.26   -0.07
C10   -1.72  -1.12  -0.16
C11   -1.60  -1.74  -1.40
C12   -1.61  -0.99  -2.57
C13   -1.75  0.40   -2.49
C14   -1.87  1.01   -1.25
H15   1.85   -1.33  -1.70
H16   3.07   -0.18  -1.17
H17   1.36   0.19   -0.99
H18   2.79   -2.10  0.46
H19   1.11   -1.64  0.67
H20   2.46   -0.78  2.52
H21   3.56   0.04   1.42
H22   -0.64  2.14   2.57
H23   -0.33  2.36   0.84
H24   -2.17  0.23   2.05
H25   -2.70  1.71   1.26
H26   -1.71  -1.71  0.74
H27   -1.50  -2.82  -1.45
H28   -1.52  -1.47  -3.53
H29   -1.76  0.99   -3.39
H30   -1.97  2.09   -1.19

0.55 eV higher:
atom  x (Å)  y (Å)  z (Å)
C1    2.10   -0.61  -0.93
C2    2.10   -1.25  0.45
C3    2.53   -0.29  1.55
C4    1.67   0.95   1.61
S5    2.24   2.48   1.62
O6    0.39   0.60   1.65
C7    -0.61  1.63   1.61
C8    -1.92  0.95   1.27
C9    -1.86  0.26   -0.07
C10   -1.72  -1.12  -0.16
C11   -1.60  -1.74  -1.40
C12   -1.61  -0.99  -2.57
C13   -1.75  0.40   -2.49
C14   -1.87  1.01   -1.25
H15   1.85   -1.33  -1.70
H16   3.07   -0.18  -1.17
H17   1.36   0.19   -0.99
H18   2.79   -2.10  0.46
H19   1.11   -1.64  0.67
H20   2.46   -0.78  2.52
H21   3.56   0.04   1.42
H22   -0.64  2.14   2.57
H23   -0.33  2.36   0.84
H24   -2.17  0.23   2.05
H25   -2.70  1.71   1.26
H26   -1.71  -1.71  0.74
H27   -1.50  -2.82  -1.45
H28   -1.52  -1.47  -3.53
H29   -1.76  0.99   -3.39
H30   -1.99  2.31   -1.18

**CSC(O)(O)CC#N**

1.81 eV higher:
atom  x (Å)  y (Å)  z (Å)
C1    -0.63  1.75   -1.46
S2    -1.16  1.31   0.26
C3    -0.47  -0.36  0.46
O4    -0.79  -1.26  -0.65
O5    -1.05  -0.83  1.66
C6    1.17   -0.33  0.56
C7    1.59   -1.54  0.93
N8    1.90   -2.64  1.15
H9    -1.09  2.59   -1.89
H10   -0.63  1.04   -2.07
H11   0.54   2.01   -1.32
H12   -1.71  -1.33  -0.72
H13   -0.73  -1.64  1.94
H14   1.46   0.05   -0.44
H15   1.15   0.49   1.36

Relaxed:
atom  x (Å)  y (Å)  z (Å)
C1    -0.53  1.76   -1.39
S2    -1.23  1.33   0.22
C3    -0.46  -0.30  0.44
O4    -0.72  -1.18  -0.61
O5    -1.04  -0.75  1.63
C6    1.07   -0.21  0.55
C7    1.63   -1.50  0.94
N8    2.01   -2.53  1.30
H9    -1.09  2.62   -1.75
H10   -0.64  0.94   -2.08
H11   0.52   2.05   -1.31
H12   -1.67  -1.26  -0.68
H13   -0.65  -1.61  1.84
H14   1.49   0.09   -0.41
H15   1.32   0.54   1.30